## Enthalpies of homolysis (calculated, isolated molecules, 298.15 K, machine-learned potential, ±1.9 kJ/mol)

### CN=CCS(C)(=O)=O

bond: radicals formed | enthalpy of homolysis (kJ/mol)
C-N: [CH3] + CS(=O)(=O)CC=[N] | 319.8
C-C: [CH]=NC + [CH2]S(C)(=O)=O | 389.2
C-S: [CH2]C=NC + C[S](=O)=O | 254.9
C-S: CN=CC[S](=O)=O + [CH3] | 306.1
C-H: [CH2]N=CCS(C)(=O)=O + [H] | 369.5
C-H: CN=[C]CS(C)(=O)=O + [H] | 412.3
C-H: CN=C[CH]S(C)(=O)=O + [H] | 387.5
C-H: [CH2]S(=O)(=O)CC=NC + [H] | 437.0

### CC(C)(S)CC(N)=O

C-C: [CH3] + C[C](S)CC(N)=O | 346.0
C-S: C[C](C)CC(N)=O + [SH] | 305.4
C-C: C[C](C)S + [CH2]C(N)=O | 334.2
C-C: [CH2]C(C)(C)S + N[C]=O | 360.5
C-N: CC(C)(S)C[C]=O + [NH2] | 413.5
C-H: [CH2]C(C)(S)CC(N)=O + [H] | 421.7
S-H: CC(C)([S])CC(N)=O + [H] | 367.0
C-H: CC(C)(S)[CH]C(N)=O + [H] | 392.3
N-H: CC(C)(S)CC([NH])=O + [H] | 467.4

### CN(C)C1CCNS1

C-N: [CH3] + C[N]C1CCNS1 | 321.2
C-N: C[N]C + [CH]1CCNS1 | 305.7
C-H: [CH2]N(C)C1CCNS1 + [H] | 389.2
C-H: CN(C)[C]1CCNS1 + [H] | 378.3
C-H: CN(C)C1[CH]CNS1 + [H] | 407.7
C-H: CN(C)C1C[CH]NS1 + [H] | 392.8
N-H: CN(C)C1CC[N]S1 + [H] | 331.8

### CC#CC1C=C(Br)C1

C-C: [CH3] + [C]#CC1C=C(Br)C1 | 526.0
C-C: [C]#CC + BrC1=C[CH]C1 | 482.9
C-Br: CC#CC1C=[C]C1 + [Br] | 351.4
C-H: [CH2]C#CC1C=C(Br)C1 + [H] | 379.7
C-H: CC#C[C]1C=C(Br)C1 + [H] | 344.3
C-H: CC#CC1[C]=C(Br)C1 + [H] | 480.4
C-H: CC#CC1[CH]C(Br)=C1 + [H] | 388.4